Geometry and vibrations (calculated, gas phase, Å, at the energy minimum):

**C=CC/C=C\C[S@@](C)=O, C7H12OS**

Harmonic vibrations (cm^-1): 46, 77, 86, 104, 154, 201, 235, 275, 312, 334, 401, 424, 516, 560, 626, 668, 697, 774, 871, 908, 930, 948, 954, 968, 989, 1007, 1039, 1069, 1110, 1140, 1203, 1249, 1257, 1289, 1306, 1320, 1329, 1429, 1453, 1454, 1465, 1476, 1479, 1686, 1701, 3033, 3044, 3059, 3097, 3118, 3140, 3144, 3150, 3160, 3170, 3179, 3234
Zero-point energy: 4.776 eV
Entropy at 298.15 K (vibrations below 60 cm^-1 counted as 60): 430.1 J/(mol K)
Rotational constants (GHz): 2.439, 0.790, 0.688

21
C=CC/C=C\C[S@@](C)=O C7H12OS
H 0.1075 4.2725 -0.6107
H 0.1550 1.8680 -1.0777
H 1.5838 -1.5197 0.6433
H -1.3690 -2.4003 -2.6742
S 0.5297 -1.8586 -1.4074
H 0.4752 -2.8909 0.7242
H 1.6337 0.6206 0.5102
H -1.8204 -1.5792 -1.1571
H -1.3492 -3.3164 -1.1446
C 0.3966 3.5614 0.1492
C -1.1877 -2.3425 -1.6044
H -1.1989 0.8484 1.7034
C -0.3552 0.3378 1.2514
H 1.1621 1.7143 1.8184
C -0.4669 -0.9794 1.0478
H -1.3918 -1.4640 1.3349
C 0.5692 -1.8473 0.4208
C 0.8130 1.2150 0.9111
O 0.6174 -0.4482 -1.8560
C 0.4253 2.2537 -0.1026
H 0.6706 3.9547 1.1201

**CC(C)CC(=O)C(=O)CB(O)O, C7H13BO4**

Harmonic vibrations (cm^-1): 25, 40, 57, 80, 92, 134, 182, 232, 238, 256, 274, 345, 359, 391, 417, 427, 459, 512, 549, 615, 655, 673, 782, 786, 820, 856, 898, 907, 935, 974, 979, 1024, 1040, 1105, 1120, 1149, 1172, 1201, 1205, 1250, 1293, 1337, 1367, 1372, 1377, 1411, 1427, 1451, 1464, 1480, 1493, 1501, 1512, 1517, 1742, 1754, 3028, 3032, 3035, 3043, 3065, 3099, 3107, 3114, 3117, 3128, 3140, 3708, 3849
Zero-point energy: 5.591 eV
Entropy at 298.15 K (vibrations below 60 cm^-1 counted as 60): 484.4 J/(mol K)
Rotational constants (GHz): 2.120, 0.443, 0.407

25
CC(C)CC(=O)C(=O)CB(O)O C7H13BO4
H -1.1547 1.3368 1.7752
C 0.9970 0.3593 -1.8625
O -3.2892 -0.5865 1.8691
H 2.3703 0.7992 -3.4747
O -2.4865 -0.4205 4.0685
C -0.6144 -0.4963 -0.1589
H 2.1825 2.0875 -1.3352
B -2.3040 -0.2476 2.7332
C -0.9166 0.3883 2.2650
O 0.8119 -1.1401 1.6183
H 1.4391 -0.6813 -3.7142
C 1.7141 1.2365 -0.8424
C 0.3808 -0.8891 -1.2070
H -0.2882 0.5715 3.1325
H 2.7734 -0.6533 -2.5591
H 0.1781 0.9330 -2.3043
O -1.7648 -0.2006 -0.4240
H -0.1445 -1.4734 -1.9618
H 1.1666 -1.4931 -0.7547
H 1.0321 1.6326 -0.0880
H -3.3526 -0.7894 4.2577
H -3.0275 -0.4131 0.9546
C -0.1424 -0.4620 1.3088
H 2.4912 0.6711 -0.3259
C 1.9484 -0.0695 -2.9703

**C=C[C@@H](S/C=C\Cc1ccccc1)C(C)=O, C14H16OS**

Harmonic vibrations (cm^-1): 19, 26, 41, 52, 74, 86, 100, 110, 157, 170, 199, 227, 245, 286, 336, 380, 409, 413, 442, 471, 529, 557, 584, 609, 627, 636, 712, 728, 737, 755, 791, 837, 868, 879, 921, 941, 948, 954, 978, 985, 995, 1011, 1018, 1020, 1046, 1050, 1056, 1103, 1159, 1172, 1175, 1200, 1203, 1221, 1228, 1262, 1302, 1310, 1329, 1337, 1365, 1385, 1395, 1463, 1471, 1476, 1486, 1488, 1533, 1631, 1652, 1660, 1687, 1763, 3036, 3042, 3072, 3077, 3118, 3145, 3148, 3162, 3168, 3176, 3181, 3185, 3190, 3194, 3205, 3241
Zero-point energy: 7.117 eV
Entropy at 298.15 K (vibrations below 60 cm^-1 counted as 60): 552.7 J/(mol K)
Rotational constants (GHz): 1.017, 0.256, 0.227

32
C=C[C@@H](S/C=C\Cc1ccccc1)C(C)=O C14H16OS
H -2.7153 3.1313 -4.3199
H 3.3141 -0.6932 2.8395
C -0.4107 -1.6874 2.8630
C 1.9248 0.5835 0.8878
H 0.0992 -1.7281 -1.9622
C 1.4011 -0.3919 1.9184
H 2.1318 0.0548 -0.0446
H -1.1403 -2.1757 -0.7582
H -0.6387 -0.3063 1.2394
H -0.6347 0.1799 -3.5775
H 0.6823 2.3045 1.4780
C 1.8057 -1.9051 3.7654
C -0.8570 0.7215 -2.6565
H -2.1740 2.3733 -2.0596
C -1.4001 -0.2331 -1.6043
H -1.6589 1.7933 -5.0310
H -0.2894 2.8334 -0.6223
C 0.4107 2.0116 -0.5527
C -1.7543 1.8802 -2.9261
C 0.0540 -0.7558 1.9401
H -1.4579 -1.9563 2.8679
H 2.8753 0.9908 1.2395
H -1.5286 -2.1537 -2.4904
C 2.2683 -0.9732 2.8428
H 2.4919 -2.3448 4.4759
C 0.4630 -2.2662 3.7770
O -2.1318 0.1670 -0.7254
H 0.1005 -2.9888 4.4945
C -0.9553 -1.6666 -1.6993
C -2.0601 2.2888 -4.1565
S 0.8158 1.2096 -2.0644
C 0.9688 1.7023 0.6221

**c1ccc(COc2cccnc2)cc1, C12H11NO**

Harmonic vibrations (cm^-1): 28, 35, 58, 159, 187, 254, 279, 337, 408, 422, 461, 498, 518, 562, 624, 626, 640, 708, 719, 744, 807, 810, 821, 863, 919, 924, 941, 988, 992, 1009, 1018, 1032, 1042, 1048, 1056, 1083, 1109, 1145, 1174, 1197, 1210, 1230, 1255, 1275, 1313, 1336, 1357, 1361, 1406, 1465, 1488, 1501, 1513, 1534, 1626, 1633, 1637, 1656, 3029, 3101, 3165, 3179, 3184, 3184, 3193, 3202, 3204, 3210, 3220
Zero-point energy: 5.512 eV
Entropy at 298.15 K (vibrations below 60 cm^-1 counted as 60): 437.9 J/(mol K)
Rotational constants (GHz): 1.535, 0.399, 0.380

25
c1ccc(COc2cccnc2)cc1 C12H11NO
H -2.3449 -1.3962 0.9254
C 1.5994 -0.8595 -3.4394
H 0.5427 3.0964 3.2522
C -1.0185 1.3312 0.8134
C 0.8956 -1.0088 -1.1498
H 2.3752 -0.8365 -4.1921
N 0.3399 -0.7591 -3.8846
O -1.5279 -0.9432 -0.8325
H -0.7037 3.4253 1.1405
H -0.7104 -2.0293 0.7251
C -0.6331 -0.7871 -2.9832
C -0.5345 2.4272 1.5190
H 1.1273 -1.0814 -0.0983
H 0.9383 0.8044 4.1012
C 1.9161 -0.9825 -2.0974
H -1.6516 -0.7087 -3.3414
H -1.5598 1.4717 -0.1117
H 0.0935 -1.1417 2.8411
C -1.3486 -1.1575 0.5571
C -0.0889 -0.1394 2.4729
C 0.1666 2.2433 2.7060
H 2.9484 -1.0507 -1.7866
C -0.7987 0.0413 1.2883
C -0.4108 -0.9155 -1.6083
C 0.3885 0.9562 3.1831

**CC(=O)N[P@@H]CS(C)(=O)=O, C4H10NO3PS**

Harmonic vibrations (cm^-1): 12, 40, 73, 95, 148, 154, 198, 211, 234, 290, 332, 378, 383, 487, 506, 534, 593, 620, 657, 718, 781, 793, 828, 886, 944, 968, 979, 999, 1027, 1064, 1108, 1178, 1190, 1260, 1353, 1369, 1397, 1426, 1451, 1462, 1464, 1488, 1493, 1760, 2430, 3051, 3060, 3063, 3125, 3139, 3167, 3176, 3176, 3617
Zero-point energy: 4.112 eV
Entropy at 298.15 K (vibrations below 60 cm^-1 counted as 60): 460.1 J/(mol K)
Rotational constants (GHz): 1.638, 0.667, 0.588

20
CC(=O)N[P@@H]CS(C)(=O)=O C4H10NO3PS
N -1.9180 0.0765 0.1421
O 0.6038 0.7061 -1.4674
H 3.3274 -0.0249 -1.7994
O 1.0281 -1.4705 -2.5806
H 3.2326 -1.5275 -0.8418
H 0.6546 -0.9382 0.8661
O -0.8605 0.2615 2.1394
C 2.8335 -0.5253 -0.9694
C -1.4660 0.7933 1.2300
H -2.2823 0.6210 -0.6224
H 0.7631 -2.4843 -0.0400
H -1.1317 2.7296 0.4267
H -1.6435 -2.0796 1.0414
H 2.9265 0.0629 -0.0609
H -1.5487 2.7045 2.1524
C -1.7651 2.2675 1.1842
C 0.3859 -1.4609 -0.0504
S 1.1301 -0.6311 -1.4237
H -2.8049 2.4491 0.9171
P -1.4648 -1.5298 -0.2433

**C[C@@H](/N=N/[C@@H]1Cc2ncccc2CS1)O[C@H](N)c1cncc(Br)c1, C16H18BrN5OS**

Harmonic vibrations (cm^-1): 12, 19, 25, 28, 50, 75, 82, 123, 135, 146, 153, 173, 182, 197, 227, 228, 279, 300, 301, 332, 345, 346, 355, 364, 385, 429, 444, 456, 469, 487, 513, 534, 548, 574, 588, 620, 633, 664, 705, 710, 741, 748, 766, 790, 810, 820, 862, 880, 899, 906, 914, 925, 942, 952, 963, 975, 996, 1015, 1038, 1040, 1060, 1076, 1113, 1123, 1131, 1134, 1146, 1152, 1168, 1180, 1191, 1211, 1216, 1244, 1252, 1257, 1265, 1279, 1289, 1311, 1335, 1344, 1358, 1363, 1387, 1390, 1416, 1435, 1464, 1465, 1469, 1477, 1488, 1491, 1498, 1498, 1587, 1604, 1624, 1633, 1640, 1677, 3035, 3037, 3055, 3057, 3076, 3086, 3118, 3121, 3141, 3149, 3167, 3178, 3182, 3190, 3210, 3221, 3516, 3605
Zero-point energy: 8.976 eV
Entropy at 298.15 K (vibrations below 60 cm^-1 counted as 60): 651.8 J/(mol K)
Rotational constants (GHz): 0.244, 0.130, 0.096

42
C[C@@H](/N=N/[C@@H]1Cc2ncccc2CS1)O[C@H](N)c1cncc(Br)c1 C16H18BrN5OS
C -2.4081 -3.5953 -1.1658
H -2.7010 1.0576 2.9906
H -2.0361 -0.8823 1.5840
H 0.6408 -2.4161 -0.2799
C -1.1257 -3.0839 -1.3004
H 3.3859 4.5863 -4.0864
C 0.0700 2.4430 -0.5593
Br -0.4224 -2.7657 -3.0232
H 1.2706 -1.5686 1.5724
H 3.1870 2.0917 -3.9659
N 1.1521 -2.3884 2.1532
H 1.5981 -2.2012 3.0402
C 1.7416 2.1781 -2.3799
C 0.6808 1.3944 0.3748
C -0.3614 -2.8037 -0.1786
S 1.9016 0.3148 -0.4291
H 2.2850 0.1292 -2.7510
C 2.6107 2.7296 -3.3084
C -2.2250 -3.5510 1.1084
H -0.3786 3.2369 0.0344
N -2.9535 -3.8341 0.0292
H -3.0076 -3.8207 -2.0374
C -1.4606 -0.6113 2.4738
H -0.2601 -3.5864 3.0103
H -3.1154 -0.4598 3.8094
C 1.5665 0.7080 -2.1732
N -0.3394 0.2584 2.0451
H -0.7334 1.9387 -1.1036
H 2.0442 5.9634 -2.5189
H 1.1823 1.8441 1.2318
H -1.6814 0.4549 4.3122
N -0.4171 0.5268 0.8368
H 0.5651 0.3632 -2.4326
N 1.1373 4.3702 -1.5907
C 1.9739 4.8840 -2.4991
H -2.6958 -3.7396 2.0659
C 2.7248 4.1130 -3.3754
O -0.9713 -1.7442 3.1370
C -0.9315 -3.0311 1.0664
C 1.0265 3.0430 -1.5435
C -0.2239 -2.7106 2.3639
C -2.2955 0.1646 3.4626